# Deprotonation enthalpies of CC(C)CC(=O)OCC(=O)O (calculated, isolated molecules, 298.15 K, ±0.02 eV)

ion formed: atom, deprotonation enthalpy (eV)
CC(C)CC(=O)OCC(=O)[O-]: O, 14.541
CC(C)[CH-]C(=O)OCC(=O)O: C, 15.140
CC(C)CC(=O)O[CH-]C(=O)O: C, 15.744